Geometry, calculated (gas phase, Å, at the energy minimum)

CP(C)NNc1ncns1, C4H9N4PS:

Rotational constants (GHz): 2.473, 0.544, 0.500

19
CP(C)NNc1ncns1
C 0.8366 -2.5585 0.7631
N 0.8073 0.3022 -0.4109
H 0.4609 -3.3564 1.4043
N -0.8920 3.6127 -0.9866
N 0.1389 -0.6678 -1.1593
H 1.1576 -1.7292 1.3946
H 0.5357 -0.8086 -2.0774
N 1.0232 2.6311 -0.1031
H -1.9755 -2.0174 1.5006
H 1.7954 0.1858 -0.2435
P -0.4967 -2.0708 -0.3976
H 0.6120 4.7075 -0.0822
H -2.4747 -0.8500 0.2697
S -1.1228 1.9949 -1.2969
C 0.2586 3.7302 -0.3751
C -1.6180 -1.2668 0.7957
H 1.6885 -2.9505 0.2086
C 0.3762 1.5867 -0.5525
H -1.1112 -0.4751 1.3485

CP(C)NS(=O)(=O)[C@]1(C)CCC[C@H]1CS[C@H]1CCCCO1, C14H28NO3PS2:

Rotational constants (GHz): 0.444, 0.125, 0.115

49
CP(C)NS(=O)(=O)[C@]1(C)CCC[C@H]1CS[C@H]1CCCCO1
H 0.6785 -4.5187 -1.3875
H -0.0299 5.7329 2.3188
C -1.9805 -0.6226 2.2499
C -0.7559 0.2622 2.0176
H -1.5886 -2.1136 -2.6185
H 0.2726 1.1225 0.3222
H -1.1204 -3.7095 -4.6210
S -1.2878 1.9427 2.3408
C -0.0807 -3.3764 -4.5532
H 0.5791 0.6134 3.7442
C 2.1876 4.1755 1.3304
H 0.6078 -1.8461 0.8486
O -2.1525 2.3441 1.2708
H 0.3585 3.1609 3.1701
C -0.3084 5.4161 1.3126
C 0.9943 -0.8276 0.7546
H -1.7226 -1.6521 2.0003
H 2.2700 4.5672 2.3461
H -2.2729 -0.5838 3.2975
H 1.6702 -0.8157 -0.0969
H 1.7241 -4.0041 -3.5532
C -0.1641 0.1533 0.5819
N 0.0771 2.8486 2.2491
H -1.5470 -1.2058 -0.3886
H 0.0112 6.1751 0.5974
H -2.8279 -0.3164 1.6396
H 2.5887 4.9170 0.6396
H -0.9342 -4.2861 -2.0885
C 1.6190 -0.3677 2.0660
H 2.7847 3.2693 1.2440
C -0.0505 -1.9136 -4.1173
C 0.4059 -0.1303 2.9684
C 0.1184 -3.9788 -2.1482
H 0.1282 -1.0550 3.4757
H 0.9705 -1.5283 -4.1615
H -2.0096 0.5048 -0.4705
H -0.6724 -1.2976 -4.7667
H 2.1558 0.5697 1.9057
H -1.3905 5.3163 1.2501
C -1.1722 -0.1892 -0.5042
H 0.5520 -5.3023 -3.7804
O 0.2300 -2.6019 -1.8076
S -0.4332 -0.0785 -2.1618
H 0.3530 -3.4834 -5.5473
O -1.7289 2.0184 3.7013
H 2.3181 -1.0852 2.4923
C -0.5395 -1.7934 -2.6822
C 0.6589 -4.2432 -3.5408
P 0.4561 3.8169 0.8600

CP(C)NS(=O)(=O)[C@]1(C)CCC[C@H]1CS[C@@H]1CCCCO1, C14H28NO3PS2:

Rotational constants (GHz): 0.311, 0.214, 0.167

49
CP(C)NS(=O)(=O)[C@]1(C)CCC[C@H]1CS[C@@H]1CCCCO1
H 2.2309 -2.0746 -1.1445
H 1.2689 0.2930 -0.4667
C -0.2356 -3.1639 2.5155
H 0.0975 -1.6911 -4.0662
H 2.1652 -2.4073 -2.8601
H 3.6470 -0.5897 -3.3172
H -2.1174 2.1020 -0.0549
P 0.8976 -2.7754 1.1307
C -1.6203 3.2743 1.7121
C -2.2949 0.4036 1.7275
C -1.2868 2.2265 0.6476
C -3.1945 1.4605 2.3732
H 4.0177 -0.6638 -1.6104
H -1.5927 2.2073 3.5882
H 1.0909 -0.2429 -4.2414
H -0.9161 1.1956 -1.7066
H 2.3694 1.3406 -3.0785
H -0.5927 -0.1050 -3.7074
C 0.0925 1.6040 -1.6715
C -2.3323 2.6033 2.8915
H -0.7059 3.7647 2.0492
H -3.7727 1.0002 3.1736
O -1.7036 -0.9743 -1.4319
H 0.2920 -3.7859 3.2396
N -0.0742 -1.6400 0.2714
C 2.5020 0.8312 -2.1223
H 2.7100 -1.1640 1.3012
S 0.1345 2.7812 -0.2911
C 3.2070 -0.5258 -2.3236
H -2.9326 3.3313 3.4350
H -2.2535 4.0370 1.2576
H -2.7851 -0.0923 0.8860
C 0.3087 -0.7103 -3.6427
H -2.0071 -0.3514 2.4578
H -3.9100 1.8476 1.6453
H 3.0576 1.5078 -1.4740
S -0.4923 -1.7329 -1.2952
H 1.4194 -0.7671 2.4548
O -0.4514 -3.1047 -1.6907
H -0.3282 -0.7397 0.6793
C 1.9858 -1.5820 1.9998
C 1.1298 0.4943 -1.5310
C 0.7887 -0.8526 -2.2003
H 2.5333 -2.1115 2.7801
O -1.0491 0.9658 1.2724
C 2.1224 -1.6074 -2.1242
H -0.5939 -2.2637 3.0168
H -1.0843 -3.7269 2.1316
H 0.2583 2.1743 -2.5856

CP(C)NS(=O)(=O)[C@]1(C)CCC[C@@H]1CS[C@H]1CCCCO1, C14H28NO3PS2:

Rotational constants (GHz): 0.509, 0.120, 0.110

49
CP(C)NS(=O)(=O)[C@]1(C)CCC[C@@H]1CS[C@H]1CCCCO1
H -2.8483 1.0026 -0.3239
H 4.1130 0.0883 2.1804
C 3.7393 -0.9187 2.0125
C 3.7927 -3.3035 2.7294
O 0.7300 1.3060 -2.0908
O -0.3991 1.7904 0.0752
H -3.5895 -0.7701 1.0740
C -3.2919 4.2765 -2.6621
H 2.1413 -2.9236 4.0545
H 4.3947 -1.6139 3.9264
C -2.7559 0.0205 -0.7870
H -1.8253 0.1666 -3.4925
H -0.6948 5.2770 -1.9663
H -0.3976 4.6923 -0.3116
S -0.4623 1.3989 -1.3017
H 0.6539 -1.8647 2.5090
C -1.1632 5.0078 -1.0185
O 2.3478 -0.8522 2.3156
C -1.4581 -1.2334 0.7948
C 0.8597 -1.1668 -0.3491
H -3.8461 5.1662 -2.3629
H 3.9514 -3.6709 1.7134
P -2.3731 3.6488 -1.2096
H 1.7793 -4.1240 2.8141
H 5.5044 -1.9763 2.6048
H -0.8746 -2.1927 -1.0076
C -0.6543 -1.2459 -0.5023
H -1.9870 -1.5008 -2.9367
H -0.3779 -0.8195 -3.2302
C -2.8867 -1.0572 0.2942
H -1.0252 2.7301 -2.9663
H 1.1666 -0.3086 0.2486
H -3.5200 -0.0485 -1.5608
C 1.6663 -2.0740 2.1711
H 3.8680 -1.1704 0.9556
H -1.1587 -0.3802 1.4074
H 4.2402 -4.0281 3.4098
S 1.5659 -2.6427 0.4309
H -1.3150 -2.1488 1.3673
C 2.2971 -3.1836 3.0050
H -4.0042 3.5263 -3.0006
C -1.3426 -0.1649 -1.4008
C -1.3779 -0.6000 -2.8604
H -3.2377 -1.9950 -0.1417
H -2.6280 4.5437 -3.4863
C 4.4504 -1.9366 2.8840
H -1.6722 5.8818 -0.6098
N -1.4376 2.4700 -2.0784
H 1.3429 -1.0781 -1.3203